Distorted molecules: calculated forces (kJ/mol/nm, ±9) and positions (nm); atoms in the order of the SMILES, hydrogens last

COC/C(=N/Cc1ccc(OC)cc1)OC:

Energy above the relaxed shape: 653.7 kJ/mol

33
forces, positions
C -6744 -4382 -1932 -0.2136 -0.1722 -0.1127
O -1864 2078 2745 -0.1444 -0.2939 -0.1607
C 732 1770 -1583 -0.0406 -0.2521 -0.2373
C -357 -7496 2427 0.0561 -0.1423 -0.1770
N 477 850 -1837 0.0635 -0.0299 -0.2209
C 3599 -2175 1826 0.1591 0.0571 -0.1656
C 5174 -2172 5285 0.0876 0.1181 -0.0574
C -6418 5770 4257 0.0047 0.2091 -0.0846
C 1185 341 -3536 -0.0719 0.2696 0.0332
C 1319 -2889 530 -0.0443 0.2505 0.1627
O -304 140 4098 -0.1202 0.3124 0.2496
C -3836 2599 849 -0.0829 0.2764 0.3919
C 2541 -889 -6489 0.0481 0.1510 0.2043
C -3856 1485 146 0.1279 0.0925 0.0890
O -587 6496 -2019 0.1318 -0.2000 -0.0618
C 2301 205 -9993 0.1278 -0.3307 -0.0298
H 4210 3537 2862 -0.1668 -0.0973 -0.0744
H 2172 491 -2089 -0.3000 -0.2042 -0.0326
H 676 -2009 686 -0.2681 -0.1068 -0.1951
H -59 858 -834 -0.0847 -0.2041 -0.3222
H 1159 -406 345 0.0001 -0.3403 -0.2826
H 174 1713 -1240 0.1994 0.1158 -0.2409
H -2037 116 -990 0.2587 0.0104 -0.1189
H -152 11 -1786 -0.0202 0.2580 -0.1728
H -225 32 -708 -0.1428 0.3500 0.0220
H 996 -51 -1176 -0.1162 0.1779 0.4308
H -640 -468 -253 0.0181 0.3125 0.4187
H 2286 -590 -1248 -0.1689 0.3363 0.4518
H 263 -234 1740 0.0722 0.1151 0.2979
H 422 -364 16 0.1984 0.0153 0.1096
H -1757 -268 1716 0.1974 -0.3767 -0.1176
H 4358 -1255 7737 0.1824 -0.3387 0.0437
H -5206 -2843 447 0.0352 -0.3563 -0.0357

COCC(CCC(=O)O)(OC)OC:

Energy above the relaxed shape: 56.2 kJ/mol

29
forces, positions
C 14 20 15 0.0574 -0.1823 -0.2401
O -46 -30 10 0.0800 -0.1194 -0.1161
C 57 -21 -15 -0.0407 -0.0833 -0.0542
C -16 6 34 -0.0096 -0.0120 0.0766
C 61 -114 -11 0.0833 0.1074 0.0578
C -1219 205 1165 0.0300 0.2121 -0.0402
C 8117 -382 -2730 0.0682 0.1902 -0.1773
O -5075 223 1577 0.1954 0.1853 -0.2128
O -2068 -68 -517 -0.0206 0.1783 -0.2708
O -6 28 -27 0.0575 -0.0926 0.1699
C 15 -17 18 -0.0014 -0.2188 0.1956
O -13 -10 -23 -0.1383 0.0242 0.1228
C 13 0 12 -0.1411 0.0946 0.2457
H -7 -11 5 0.0018 -0.2757 -0.2274
H 2 4 0 0.1544 -0.2035 -0.2838
H 5 -1 -7 0.0007 -0.1171 -0.3073
H -22 -12 3 -0.0988 -0.0157 -0.1178
H -16 7 -1 -0.1032 -0.1709 -0.0342
H -3 27 -44 0.1795 0.0700 0.0237
H -22 32 -33 0.0992 0.1521 0.1558
H -132 72 391 -0.0788 0.2158 -0.0389
H 24 -11 -85 0.0675 0.3103 -0.0116
H 356 32 280 0.0225 0.1686 -0.3567
H 0 3 1 0.0179 -0.2886 0.1140
H -6 9 -15 0.0457 -0.2565 0.2860
H -5 2 0 -0.1089 -0.2101 0.2119
H -3 3 1 -0.1098 0.1984 0.2331
H 0 0 -3 -0.2442 0.0928 0.2796
H -2 4 -1 -0.0774 0.0467 0.3201

NC/C=C/OCCF:

Energy above the relaxed shape: 28.5 kJ/mol

18
forces, positions
N -678 -753 2048 -0.0392 -0.0674 0.3157
C -1315 571 -871 -0.1290 -0.0621 0.2036
C 444 721 -464 -0.0575 -0.0105 0.0820
C -451 -200 1320 -0.0478 -0.0798 -0.0330
O 553 1713 213 0.0154 -0.0532 -0.1478
C -351 -450 -2229 0.0775 0.0773 -0.1449
C 1053 -895 725 0.1357 0.1010 -0.2835
F -71 -61 78 0.0386 0.1224 -0.3778
H 27 4 79 0.0314 -0.1380 0.2985
H 1130 575 -1456 -0.0943 -0.1000 0.4011
H 678 -489 -210 -0.2121 0.0086 0.2303
H 201 87 80 -0.1792 -0.1570 0.1780
H -166 -475 67 -0.0118 0.0890 0.0913
H -334 -865 -158 -0.0960 -0.1740 -0.0374
H 802 -253 723 0.1537 0.0846 -0.0715
H -914 198 393 0.0087 0.1575 -0.1288
H -181 -225 -124 0.2020 0.1885 -0.2798
H -426 796 -214 0.1945 0.0091 -0.3084

O=C1CC[C@@H]1C1CC1:

Energy above the relaxed shape: 441.2 kJ/mol

18
forces, positions
O -1528 -1858 -2058 0.0224 0.0080 0.2199
C 2954 2273 1748 -0.0271 -0.0596 0.1271
C -17953 8086 -3869 -0.0137 -0.2114 0.0988
C -5006 -717 979 -0.0437 -0.1626 -0.0557
C -3675 -6583 6176 -0.0739 -0.0090 -0.0175
C -2773 3819 -4633 -0.0082 0.0919 -0.0788
C 5880 3841 -2254 0.1268 0.1156 -0.0686
C 936 -3654 -829 0.0282 0.2261 -0.0140
H 2693 508 2 -0.1168 -0.2631 0.1261
H 14259 -7070 2163 0.0634 -0.2464 0.1049
H 2652 1486 1047 -0.1428 -0.2207 -0.1028
H 2313 -496 -1640 0.0314 -0.1622 -0.1241
H 909 129 -1306 -0.1833 0.0042 0.0128
H 1064 -66 741 -0.0592 0.1076 -0.1789
H -1080 462 -252 0.2007 0.0642 -0.0030
H -1556 -1600 2365 0.1859 0.1620 -0.1667
H 55 1492 -1514 -0.0043 0.3164 -0.0513
H -147 -51 3135 0.0120 0.2166 0.0850

CC(=O)ONC(=O)O:

Energy above the relaxed shape: 44.0 kJ/mol

13
forces, positions
C -10 -19 32 0.0808 0.0191 -0.2188
C 68 14 -46 0.0148 -0.0366 -0.0970
O -23 -28 24 0.0329 -0.1434 -0.0464
O -89 44 -17 -0.0740 0.0555 -0.0461
N 692 247 202 -0.1264 0.0178 0.0776
C 4395 2665 -200 -0.0321 0.0288 0.1797
O -5495 -3301 351 0.0807 0.0964 0.1736
O 440 397 -419 -0.0794 -0.0352 0.2879
H -17 13 -9 0.0111 0.0789 -0.2766
H 2 8 6 0.1621 0.0837 -0.1859
H -1 -5 1 0.1210 -0.0622 -0.2781
H -21 -51 35 -0.1672 -0.0746 0.0723
H 58 18 40 -0.0141 -0.0218 0.3574

C=COC/C=C/C(=C)C:

Energy above the relaxed shape: 141.1 kJ/mol

21
forces, positions
C -1678 2586 -132 -0.1283 0.3843 -0.0683
C 1014 -1882 1887 -0.0791 0.3075 -0.1634
O 119 -973 -566 -0.0366 0.1799 -0.1397
C -5060 1783 -4524 -0.0637 0.1162 -0.0068
C -1481 -639 -2544 -0.0263 -0.0204 -0.0132
C 1197 -694 1878 0.0569 -0.0692 0.0722
C 1146 -1527 1425 0.0962 -0.2068 0.0790
C -1407 -3332 -3769 0.1769 -0.2468 0.1822
C -1430 5168 -235 0.0471 -0.3088 -0.0219
H 221 -886 531 -0.1539 0.4874 -0.1034
H 528 -216 -426 -0.1679 0.3589 0.0302
H 26 165 -665 -0.0489 0.3416 -0.2591
H 1953 1712 3121 -0.0257 0.1841 0.0555
H 1713 -552 262 -0.1801 0.1307 -0.0006
H 462 590 715 -0.0730 -0.0817 -0.0940
H 389 -264 48 0.0898 -0.0005 0.1496
H -444 1218 191 0.2124 -0.3536 0.1834
H 1234 2340 2523 0.2122 -0.1839 0.2509
H -863 -12 63 -0.0593 -0.3156 -0.0180
H 235 -29 -641 0.0710 -0.2740 -0.1204
H 2126 -4558 857 0.0844 -0.3968 -0.0035